**Reaction enthalpies from bond strengths, computed (gas phase, 298.15 K, bond dissociation enthalpies in kcal/mol, ±0.6 kcal/mol)**

O=[N+]([O-])CC=CCl + [H][H] → C=CCl + C[N+](=O)[O-]; broken C-C in O=[N+]([O-])CC=CCl 100.7, H-H in [H][H] 104.1; formed C-H in C=CCl 112.2, C-H in C[N+](=O)[O-] 101.0; ΔH 204.8 - 213.2 = -8.4 kcal/mol

O=C(O)CNC(=O)CC(F)(F)F + CCl → CNC(=O)CC(F)(F)F + O=C(O)CCl; broken N-C in O=C(O)CNC(=O)CC(F)(F)F 93.6, C-Cl in CCl 83.6; formed N-C in CNC(=O)CC(F)(F)F 96.7, C-Cl in O=C(O)CCl 75.9; ΔH 177.2 - 172.6 = 4.6 kcal/mol

C#CC1CCC(CC)CC1C1CC1 + C → CC1CC1 + C#CC1CCC(CC)CC1; broken C-C in C#CC1CCC(CC)CC1C1CC1 99.2, C-H in C 104.7; formed C-C in CC1CC1 98.5, C-H in C#CC1CCC(CC)CC1 99.9; ΔH 203.9 - 198.4 = 5.5 kcal/mol